# Computed reaction enthalpies from bond strengths (gas phase, 298.15 K, bond dissociation enthalpies in kcal/mol, from a machine-learned potential, ±0.5 kcal/mol)

CC(=O)NCNC[N+](=O)[O-] + hydrogen fluoride, F → CC(=O)NF + CNC[N+](=O)[O-]
Broken: N-C in CC(=O)NCNC[N+](=O)[O-] 94.2, F-H in hydrogen fluoride, F 136.3
Formed: N-F in CC(=O)NF 71.9, C-H in CNC[N+](=O)[O-] 95.3
ΔH = 230.5 - 167.2 = 63.3 kcal/mol